## Proton affinities of Nc1nonc1C=Nc1nn[nH]n1, computed (isolated molecules, 298.15 K, ±0.6 kcal/mol)

ion formed: atom; proton affinity (kcal/mol)
Nc1[nH+]onc1C=Nc1nn[nH]n1: N; 202.6
Nc1nonc1C=[NH+]c1nn[nH]n1: N; 201.6
Nc1nonc1C=Nc1n[nH]n[nH+]1: N; 201.2
[NH3+]c1nonc1C=Nc1nn[nH]n1: N; 196.2
Nc1no[nH+]c1C=Nc1nn[nH]n1: N; 194.1
Nc1nonc1C=Nc1nn[nH][nH+]1: N; 187.6
Nc1nonc1C=Nc1n[nH][nH+]n1: N; 183.2